Electron affinities of radicals, computed (gas phase, 298.15 K, from a machine-learned potential, ±0.5 kcal/mol)

radical: anion; electron affinity (kcal/mol)
- CN(C)C1=C[N]C=C1: CN(C)c1cc[n-]c1; 38.4
- CN(C)C1=C[N]N=C1: CN(C)c1cn[n-]c1; 48.9
- CN(C)C1=N[N]N=C1: CN(C)c1cn[n-]n1; 57.4